Relaxed molecules: calculated positions (Å); atoms in the order of the SMILES, hydrogens last

## O/C=C\C=C\[SiH3]

{"atoms": ["O", "C", "C", "C", "C", "Si", "H", "H", "H", "H", "H", "H", "H", "H"],
 "positions": [[-1.358, 0.839, 2.664], [-2.0, 0.819, 1.471], [-1.487, 0.469, 0.28], [-0.123, 0.041, 0.047], [0.376, -0.303, -1.156], [2.128, -0.843, -1.395], [-0.446, 0.561, 2.545], [-3.027, 1.129, 1.578], [-2.153, 0.515, -0.569], [0.548, -0.007, 0.902], [-0.3, -0.252, -2.007], [2.843, 0.059, -2.322], [2.197, -2.207, -1.956], [2.801, -0.821, -0.08]]}

C2=C3 Z: O1 and C4 on the same side
C4=C5 E: C3 and Si6 on opposite sides

## O=C(C[N+](=O)[O-])NC[C@@H]1CO1

{"atoms": ["O", "C", "C", "N", "O", "O", "N", "C", "C", "C", "O", "H", "H", "H", "H", "H", "H", "H", "H"],
 "positions": [[1.406, -1.864, -1.05], [1.005, -0.717, -1.002], [0.983, 0.104, -2.293], [-0.17, 1.043, -2.361], [-0.122, 2.037, -1.644], [-1.093, 0.756, -3.103], [0.595, -0.09, 0.113], [0.585, -0.759, 1.392], [-0.544, -0.247, 2.243], [-1.807, 0.217, 1.68], [-0.811, 1.151, 2.124], [0.9, -0.579, -3.127], [1.882, 0.711, -2.357], [0.374, 0.894, 0.088], [1.53, -0.596, 1.917], [0.487, -1.829, 1.22], [-0.542, -0.612, 3.263], [-1.957, 0.191, 0.608], [-2.701, 0.189, 2.289]]}

## COC(=O)[SiH2]OCCC(C)=O

{"atoms": ["C", "O", "C", "O", "Si", "O", "C", "C", "C", "C", "O", "H", "H", "H", "H", "H", "H", "H", "H", "H", "H", "H", "H"],
 "positions": [[-0.867, -2.336, 2.516], [0.271, -1.496, 2.276], [0.487, -1.18, 0.986], [-0.214, -1.586, 0.087], [2.035, -0.075, 0.771], [2.175, 0.389, -0.78], [1.578, 1.5, -1.428], [0.172, 1.184, -1.891], [-0.83, 1.155, -0.758], [-2.205, 0.653, -1.086], [-0.52, 1.509, 0.361], [-0.744, -3.289, 2.008], [-0.906, -2.474, 3.59], [-1.77, -1.851, 2.157], [3.189, -0.946, 1.043], [1.984, 1.047, 1.719], [2.206, 1.732, -2.287], [1.565, 2.365, -0.762], [0.148, 0.225, -2.411], [-0.165, 1.941, -2.606], [-2.893, 0.895, -0.282], [-2.139, -0.43, -1.192], [-2.559, 1.064, -2.03]]}

## C#CC/C=C\[C@@H]1C[C@@H]1CC#N

{"atoms": ["C", "C", "C", "C", "C", "C", "C", "C", "C", "C", "N", "H", "H", "H", "H", "H", "H", "H", "H", "H", "H", "H"],
 "positions": [[2.964, -2.185, 2.446], [2.36, -1.323, 1.857], [1.624, -0.298, 1.116], [1.386, -0.709, -0.311], [0.186, -0.827, -0.883], [-1.109, -0.6, -0.19], [-2.366, -0.432, -1.0], [-1.791, 0.749, -0.277], [-1.13, 1.854, -1.064], [-0.066, 2.494, -0.286], [0.768, 2.974, 0.355], [3.496, -2.938, 2.971], [2.193, 0.634, 1.13], [0.681, -0.088, 1.618], [2.271, -0.924, -0.896], [0.142, -1.118, -1.927], [-1.223, -1.102, 0.762], [-2.254, -0.454, -2.075], [-3.283, -0.861, -0.629], [-2.307, 1.078, 0.614], [-0.686, 1.46, -1.977], [-1.856, 2.615, -1.352]]}

C4=C5 Z: C3 and C6 on the same side

## CSc1cc(B(O)O)on1

{"atoms": ["C", "S", "C", "C", "C", "B", "O", "O", "O", "N", "H", "H", "H", "H", "H", "H"],
 "positions": [[3.155, -0.468, 1.708], [2.64, -0.756, 0.008], [0.978, -0.261, 0.118], [0.039, -0.257, -0.951], [-1.109, 0.207, -0.388], [-2.537, 0.475, -0.968], [-2.816, 0.3, -2.29], [-3.51, 0.891, -0.128], [-0.888, 0.463, 0.919], [0.435, 0.167, 1.233], [2.589, -1.1, 2.386], [4.21, -0.727, 1.747], [3.015, 0.575, 1.973], [0.214, -0.557, -1.97], [-2.071, 0.016, -2.817], [-4.343, 1.031, -0.582]]}

## CC(=O)C/C=C\C=C/Br

{"atoms": ["C", "C", "O", "C", "C", "C", "C", "C", "Br", "H", "H", "H", "H", "H", "H", "H", "H", "H"],
 "positions": [[-2.344, 1.309, -0.123], [-0.851, 1.498, -0.089], [-0.25, 2.054, -0.98], [-0.116, 0.93, 1.116], [-0.146, -0.577, 1.105], [0.627, -1.346, 0.321], [1.584, -0.833, -0.638], [2.405, -1.569, -1.395], [2.491, -3.449, -1.341], [-2.586, 0.251, -0.02], [-2.745, 1.692, -1.056], [-2.8, 1.831, 0.719], [-0.589, 1.296, 2.028], [0.904, 1.305, 1.082], [-0.847, -1.066, 1.769], [0.537, -2.422, 0.397], [1.635, 0.239, -0.791], [3.09, -1.142, -2.108]]}

C5=C6 Z: C4 and C7 on the same side
C7=C8 Z: C6 and Br9 on the same side